Calculated vibrations (isolated molecules, harmonic):

C1NC[C@@H]2OC[C@@]23NC[C@@H]13, C7H12N2O:

Harmonic vibrations (cm^-1): 109, 152, 240, 260, 325, 367, 395, 458, 482, 539, 643, 671, 790, 806, 860, 879, 910, 917, 961, 992, 1005, 1015, 1039, 1069, 1077, 1100, 1145, 1163, 1172, 1181, 1191, 1236, 1244, 1253, 1291, 1309, 1313, 1343, 1358, 1366, 1401, 1403, 1428, 1482, 1486, 1506, 1516, 1523, 2940, 2945, 3007, 3025, 3036, 3082, 3085, 3086, 3087, 3105, 3539, 3556
Zero-point energy: 508 kJ/mol
Entropy at 298.15 K (vibrations below 60 cm^-1 counted as 60): 366.1 J/(mol K)
Rotational constants (GHz): 1.864, 1.649, 1.084

C1NC[C@@H]2OC[C@@]23NC[C@H]13, C7H12N2O:

Harmonic vibrations (cm^-1): 154, 197, 224, 252, 314, 382, 416, 429, 512, 554, 575, 670, 765, 801, 866, 881, 912, 924, 965, 977, 990, 1013, 1016, 1044, 1069, 1134, 1140, 1158, 1162, 1175, 1192, 1223, 1245, 1256, 1281, 1289, 1310, 1326, 1350, 1360, 1396, 1401, 1433, 1488, 1492, 1500, 1523, 1534, 2954, 3001, 3022, 3027, 3036, 3063, 3081, 3095, 3096, 3114, 3509, 3589
Zero-point energy: 508 kJ/mol
Entropy at 298.15 K (vibrations below 60 cm^-1 counted as 60): 361.9 J/(mol K)
Rotational constants (GHz): 2.016, 1.584, 1.137

C1NC[C@@H]2OC[C@]23NC[C@@H]13, C7H12N2O:

Harmonic vibrations (cm^-1): 180, 189, 222, 251, 289, 394, 427, 470, 512, 567, 603, 630, 694, 758, 819, 839, 863, 903, 913, 952, 981, 986, 996, 1048, 1074, 1097, 1124, 1141, 1152, 1177, 1213, 1226, 1242, 1264, 1283, 1305, 1322, 1346, 1348, 1373, 1394, 1476, 1500, 1514, 1523, 1525, 1537, 1542, 2909, 2968, 3017, 3040, 3043, 3073, 3089, 3124, 3127, 3128, 3504, 3547
Zero-point energy: 507 kJ/mol
Entropy at 298.15 K (vibrations below 60 cm^-1 counted as 60): 362.6 J/(mol K)
Rotational constants (GHz): 1.791, 1.602, 1.033

C1NC[C@@H]2OC[C@]23NC[C@H]13, C7H12N2O:

Harmonic vibrations (cm^-1): 145, 191, 220, 251, 302, 386, 393, 464, 529, 544, 621, 711, 748, 782, 832, 871, 889, 930, 942, 964, 975, 1011, 1026, 1051, 1074, 1098, 1132, 1139, 1146, 1164, 1187, 1214, 1249, 1270, 1291, 1297, 1314, 1321, 1345, 1380, 1386, 1396, 1434, 1492, 1507, 1511, 1514, 1530, 2984, 3029, 3033, 3042, 3056, 3076, 3089, 3099, 3106, 3121, 3536, 3541
Zero-point energy: 508 kJ/mol
Entropy at 298.15 K (vibrations below 60 cm^-1 counted as 60): 362.6 J/(mol K)
Rotational constants (GHz): 2.045, 1.578, 1.147

C1NC[C@@H]2SCC[C@H]2N1, C6H12N2S:

Harmonic vibrations (cm^-1): 101, 168, 214, 296, 348, 368, 425, 438, 512, 531, 617, 690, 757, 782, 845, 867, 877, 941, 964, 995, 1005, 1053, 1066, 1097, 1123, 1149, 1170, 1181, 1198, 1234, 1258, 1292, 1307, 1334, 1354, 1363, 1373, 1390, 1405, 1477, 1484, 1493, 1500, 1501, 1509, 2999, 3013, 3041, 3042, 3050, 3075, 3103, 3107, 3122, 3133, 3485, 3515
Zero-point energy: 489 kJ/mol
Entropy at 298.15 K (vibrations below 60 cm^-1 counted as 60): 365.9 J/(mol K)
Rotational constants (GHz): 2.596, 1.160, 0.852

C1NCc2nn[nH]c2O1, C4H6N4O:

Harmonic vibrations (cm^-1): 116, 232, 321, 366, 402, 474, 520, 575, 697, 702, 716, 738, 809, 900, 967, 984, 1008, 1026, 1130, 1170, 1232, 1243, 1273, 1304, 1344, 1364, 1388, 1414, 1499, 1504, 1513, 1560, 1668, 3054, 3073, 3116, 3173, 3552, 3679
Zero-point energy: 310 kJ/mol
Entropy at 298.15 K (vibrations below 60 cm^-1 counted as 60): 339.4 J/(mol K)
Rotational constants (GHz): 3.645, 1.637, 1.170